A molecule relaxed and distorted: computed positions (Å); atoms in the order of the SMILES, hydrogens last

C[C@@H](N=[N+]=[N-])C(N)=O

37.4 kJ/mol higher:
Positions:
C1 0.810 0.670 -1.131
C2 -0.336 0.184 -0.259
N3 -0.376 -1.294 -0.162
N4 -0.584 -1.853 -1.240
N5 -0.769 -2.461 -2.180
C6 -0.213 0.777 1.139
N7 -0.112 -0.002 2.175
O8 -0.197 1.985 1.277
H9 0.826 1.756 -1.126
H10 0.686 0.321 -2.156
H11 1.758 0.298 -0.745
H12 -1.287 0.546 -0.656
H13 -0.046 0.261 3.091
H14 -0.159 -1.088 1.990

Relaxed:
Positions:
C1 0.810 0.670 -1.131
C2 -0.336 0.184 -0.259
N3 -0.376 -1.294 -0.162
N4 -0.584 -1.853 -1.240
N5 -0.769 -2.461 -2.180
C6 -0.213 0.777 1.139
N7 -0.116 -0.101 2.158
O8 -0.197 1.985 1.277
H9 0.826 1.756 -1.126
H10 0.686 0.321 -2.156
H11 1.758 0.298 -0.745
H12 -1.287 0.546 -0.656
H13 -0.046 0.261 3.091
H14 -0.159 -1.088 1.990